Calculated geometry and vibrations (gas phase, Å, at the energy minimum)

**C=CCCCC(F)F, C6H10F2**

18
C6H10F2
C 0.308 -0.641 -2.679
C 0.061 -1.252 -1.522
C -1.044 -0.884 -0.582
C -0.529 -0.423 0.783
C 0.250 0.882 0.692
C 0.755 1.337 2.030
F -0.287 1.591 2.871
F 1.447 2.501 1.900
H 1.125 -0.946 -3.316
H -0.311 0.178 -3.021
H 0.703 -2.071 -1.210
H -1.653 -0.094 -1.029
H -1.697 -1.747 -0.435
H 0.107 -1.203 1.210
H -1.371 -0.295 1.463
H -0.378 1.678 0.289
H 1.109 0.772 0.030
H 1.407 0.617 2.526

Frequencies (harmonic, cm-1): 42, 69, 95, 145, 173, 264, 369, 419, 440, 505, 577, 655, 773, 876, 902, 940, 955, 1017, 1028, 1036, 1099, 1108, 1158, 1185, 1233, 1246, 1313, 1317, 1330, 1365, 1391, 1410, 1447, 1460, 1486, 1492, 1507, 1695, 3026, 3031, 3054, 3077, 3084, 3090, 3114, 3135, 3145, 3236
Zero-point energy: 397.8 kJ/mol
Entropy at 298.15 K (vibrations below 60 cm^-1 counted as 60): 394.2 J/(mol K)
Rotational constants (GHz): 4.166, 0.867, 0.756

**C=CCCC[C@@H]1CO1, C7H12O**

20
C7H12O
C 0.116 1.591 -1.971
C -0.982 0.905 -1.657
C -0.987 -0.524 -1.208
C -1.398 -0.670 0.261
C -0.381 -0.085 1.237
C 0.921 -0.830 1.240
C 2.181 -0.174 1.580
O 1.870 -0.486 0.220
H 1.092 1.128 -1.914
H 0.064 2.625 -2.282
H -1.948 1.400 -1.701
H -1.689 -1.091 -1.822
H 0.003 -0.955 -1.361
H -1.545 -1.729 0.490
H -2.364 -0.182 0.414
H -0.790 -0.114 2.250
H -0.182 0.960 0.993
H 0.854 -1.901 1.411
H 2.994 -0.749 2.005
H 2.170 0.882 1.817

Frequencies (harmonic, cm-1): 68, 73, 91, 155, 230, 288, 366, 398, 428, 496, 650, 773, 799, 856, 884, 913, 944, 957, 964, 1018, 1029, 1076, 1096, 1112, 1154, 1164, 1176, 1236, 1250, 1292, 1309, 1325, 1345, 1375, 1390, 1458, 1459, 1476, 1492, 1498, 1535, 1693, 3023, 3035, 3040, 3066, 3087, 3096, 3109, 3117, 3131, 3145, 3204, 3236
Zero-point energy: 464.0 kJ/mol
Entropy at 298.15 K (vibrations below 60 cm^-1 counted as 60): 387.2 J/(mol K)
Rotational constants (GHz): 3.052, 1.446, 1.139

**C=CCCCCC, C7H14**

21
C7H14
C -1.138 2.554 2.718
C -1.336 1.344 2.196
C -1.142 0.997 0.754
C -0.057 -0.058 0.552
C 0.134 -0.435 -0.909
C 1.223 -1.477 -1.120
C 1.404 -1.844 -2.585
H -1.276 2.744 3.772
H -0.835 3.387 2.097
H -1.637 0.531 2.850
H -2.081 0.617 0.340
H -0.888 1.899 0.193
H -0.309 -0.952 1.129
H 0.885 0.317 0.961
H -0.810 -0.812 -1.314
H 0.378 0.463 -1.486
H 2.165 -1.097 -0.715
H 0.979 -2.372 -0.542
H 2.191 -2.584 -2.720
H 0.483 -2.255 -2.998
H 1.666 -0.965 -3.175

Frequencies (harmonic, cm-1): 60, 70, 114, 132, 149, 248, 275, 334, 434, 454, 653, 736, 762, 848, 904, 933, 948, 970, 1020, 1029, 1058, 1068, 1089, 1142, 1205, 1243, 1258, 1300, 1318, 1331, 1336, 1338, 1385, 1411, 1418, 1459, 1487, 1491, 1498, 1508, 1509, 1518, 1694, 3009, 3015, 3022, 3028, 3034, 3039, 3054, 3067, 3080, 3107, 3114, 3136, 3145, 3234
Zero-point energy: 509.7 kJ/mol
Entropy at 298.15 K (vibrations below 60 cm^-1 counted as 60): 392.3 J/(mol K)
Rotational constants (GHz): 11.764, 0.792, 0.783

**C=CCCCCC=C, C8H14**

22
C8H14
C 2.218 -1.765 0.772
C 1.770 -1.489 -0.451
C 0.331 -1.284 -0.808
C 0.066 0.095 -1.419
C 0.435 1.258 -0.504
C -0.334 1.274 0.820
C -1.814 1.367 0.625
C -2.698 0.473 1.066
H 1.536 -1.870 1.607
H 3.272 -1.898 0.972
H 2.485 -1.386 -1.263
H -0.289 -1.432 0.078
H 0.028 -2.044 -1.532
H -0.990 0.160 -1.686
H 0.632 0.184 -2.349
H 0.248 2.196 -1.033
H 1.504 1.228 -0.286
H 0.007 2.131 1.406
H -0.098 0.383 1.405
H -2.172 2.228 0.068
H -3.757 0.591 0.891
H -2.380 -0.402 1.620

Frequencies (harmonic, cm-1): 36, 84, 86, 98, 195, 233, 303, 375, 417, 440, 467, 637, 657, 751, 829, 883, 913, 931, 932, 933, 961, 1009, 1020, 1023, 1042, 1113, 1123, 1136, 1224, 1232, 1264, 1310, 1320, 1328, 1350, 1357, 1389, 1403, 1458, 1459, 1481, 1492, 1492, 1505, 1693, 1694, 3026, 3030, 3031, 3039, 3069, 3074, 3084, 3086, 3132, 3132, 3141, 3142, 3232, 3232
Zero-point energy: 523.5 kJ/mol
Entropy at 298.15 K (vibrations below 60 cm^-1 counted as 60): 396.6 J/(mol K)
Rotational constants (GHz): 3.135, 1.101, 1.047

**C=CCCCCCO, C7H14O**

22
C7H14O
C -1.983 -2.618 0.175
C -1.205 -2.075 1.110
C -1.328 -0.674 1.620
C -0.068 0.159 1.374
C 0.209 0.402 -0.102
C 1.440 1.267 -0.326
C 1.743 1.496 -1.790
O 0.653 2.215 -2.357
H -1.846 -3.638 -0.152
H -2.781 -2.050 -0.286
H -0.411 -2.675 1.546
H -1.527 -0.702 2.694
H -2.185 -0.189 1.147
H 0.791 -0.342 1.831
H -0.173 1.120 1.883
H -0.656 0.882 -0.562
H 0.341 -0.556 -0.613
H 1.305 2.238 0.156
H 2.313 0.798 0.136
H 2.671 2.063 -1.898
H 1.869 0.533 -2.296
H 0.828 2.346 -3.289

Frequencies (harmonic, cm-1): 40, 67, 83, 122, 143, 192, 252, 289, 321, 398, 449, 500, 651, 745, 817, 865, 900, 925, 933, 972, 1014, 1030, 1039, 1093, 1094, 1129, 1143, 1210, 1231, 1258, 1285, 1308, 1318, 1330, 1339, 1361, 1386, 1418, 1456, 1459, 1481, 1488, 1495, 1512, 1528, 1694, 2999, 3014, 3024, 3025, 3033, 3044, 3056, 3067, 3072, 3092, 3132, 3143, 3233, 3862
Zero-point energy: 523.7 kJ/mol
Entropy at 298.15 K (vibrations below 60 cm^-1 counted as 60): 415.7 J/(mol K)
Rotational constants (GHz): 3.753, 0.793, 0.720

**C=CCCCCO, C6H12O**

19
C6H12O
C 1.888 1.107 2.051
C 1.862 0.862 0.742
C 1.536 -0.462 0.125
C 0.298 -0.411 -0.772
C -0.979 -0.118 0.003
C -2.206 -0.092 -0.879
O -2.369 -1.390 -1.443
H 1.671 0.327 2.769
H 2.130 2.086 2.439
H 2.081 1.672 0.051
H 2.388 -0.796 -0.471
H 1.387 -1.202 0.914
H 0.439 0.355 -1.540
H 0.188 -1.362 -1.292
H -0.895 0.844 0.513
H -1.121 -0.878 0.775
H -3.086 0.180 -0.291
H -2.080 0.653 -1.671
H -3.131 -1.376 -2.023

Frequencies (harmonic, cm-1): 44, 75, 114, 154, 225, 262, 283, 376, 434, 508, 655, 761, 840, 888, 932, 937, 955, 1020, 1027, 1053, 1095, 1109, 1161, 1205, 1237, 1276, 1290, 1319, 1336, 1347, 1361, 1415, 1455, 1459, 1483, 1490, 1505, 1528, 1694, 3001, 3020, 3026, 3031, 3048, 3072, 3078, 3102, 3132, 3143, 3232, 3862
Zero-point energy: 448.9 kJ/mol
Entropy at 298.15 K (vibrations below 60 cm^-1 counted as 60): 384.4 J/(mol K)
Rotational constants (GHz): 6.735, 1.079, 0.998